Bond dissociation enthalpies (calculated, gas phase, 298.15 K, ±0.02 eV)

FCC1=NNCC1:

{"bond": "C-C", "radicals_formed": "[CH2]F + [C]1=NNCC1", "bond_dissociation_enthalpy_ev": 4.566}
{"bond": "C-F", "radicals_formed": "[F] + [CH2]C1=NNCC1", "bond_dissociation_enthalpy_ev": 4.106}
{"bond": "C-H", "radicals_formed": "FCC1=NN[CH]C1 + [H]", "bond_dissociation_enthalpy_ev": 3.907}
{"bond": "N-H", "radicals_formed": "FCC1=N[N]CC1 + [H]", "bond_dissociation_enthalpy_ev": 3.789}
{"bond": "C-H", "radicals_formed": "F[CH]C1=NNCC1 + [H]", "bond_dissociation_enthalpy_ev": 3.651}
{"bond": "C-H", "radicals_formed": "FCC1=NNC[CH]1 + [H]", "bond_dissociation_enthalpy_ev": 3.578}

Fc1ccc(C2=NNCC2)cc1:

{"bond": "C-F", "radicals_formed": "[F] + [c]1ccc(C2=NNCC2)cc1", "bond_dissociation_enthalpy_ev": 5.495}
{"bond": "C-C", "radicals_formed": "Fc1cc[c]cc1 + [C]1=NNCC1", "bond_dissociation_enthalpy_ev": 5.260}
{"bond": "C-H", "radicals_formed": "Fc1[c]cc(C2=NNCC2)cc1 + [H]", "bond_dissociation_enthalpy_ev": 5.000}
{"bond": "C-H", "radicals_formed": "Fc1c[c]c(C2=NNCC2)cc1 + [H]", "bond_dissociation_enthalpy_ev": 4.887}
{"bond": "C-H", "radicals_formed": "Fc1ccc(C2=NN[CH]C2)cc1 + [H]", "bond_dissociation_enthalpy_ev": 3.850}
{"bond": "N-H", "radicals_formed": "Fc1ccc(C2=N[N]CC2)cc1 + [H]", "bond_dissociation_enthalpy_ev": 3.592}
{"bond": "C-H", "radicals_formed": "Fc1ccc(C2=NNC[CH]2)cc1 + [H]", "bond_dissociation_enthalpy_ev": 3.583}

N#CCC1=NNCC1:

{"bond": "C-C", "radicals_formed": "[C]#N + [CH2]C1=NNCC1", "bond_dissociation_enthalpy_ev": 4.469}
{"bond": "C-C", "radicals_formed": "[CH2]C#N + [C]1=NNCC1", "bond_dissociation_enthalpy_ev": 4.205}
{"bond": "C-H", "radicals_formed": "N#CCC1=NN[CH]C1 + [H]", "bond_dissociation_enthalpy_ev": 3.913}
{"bond": "N-H", "radicals_formed": "N#CCC1=N[N]CC1 + [H]", "bond_dissociation_enthalpy_ev": 3.794}
{"bond": "C-H", "radicals_formed": "N#CCC1=NNC[CH]1 + [H]", "bond_dissociation_enthalpy_ev": 3.532}
{"bond": "C-H", "radicals_formed": "N#C[CH]C1=NNCC1 + [H]", "bond_dissociation_enthalpy_ev": 3.361}

N#Cc1ccc(C2=NNCC2)cc1:

{"bond": "C-C", "radicals_formed": "[C]#N + [c]1ccc(C2=NNCC2)cc1", "bond_dissociation_enthalpy_ev": 5.823}
{"bond": "C-C", "radicals_formed": "N#Cc1cc[c]cc1 + [C]1=NNCC1", "bond_dissociation_enthalpy_ev": 5.259}
{"bond": "C-H", "radicals_formed": "N#Cc1[c]cc(C2=NNCC2)cc1 + [H]", "bond_dissociation_enthalpy_ev": 4.958}
{"bond": "C-H", "radicals_formed": "N#Cc1c[c]c(C2=NNCC2)cc1 + [H]", "bond_dissociation_enthalpy_ev": 4.903}
{"bond": "C-H", "radicals_formed": "N#Cc1ccc(C2=NN[CH]C2)cc1 + [H]", "bond_dissociation_enthalpy_ev": 3.816}
{"bond": "N-H", "radicals_formed": "N#Cc1ccc(C2=N[N]CC2)cc1 + [H]", "bond_dissociation_enthalpy_ev": 3.614}
{"bond": "C-H", "radicals_formed": "N#Cc1ccc(C2=NNC[CH]2)cc1 + [H]", "bond_dissociation_enthalpy_ev": 3.581}

NCC1=NNCC1:

{"bond": "N-H", "radicals_formed": "[NH]CC1=NNCC1 + [H]", "bond_dissociation_enthalpy_ev": 4.347}
{"bond": "C-C", "radicals_formed": "[CH2]N + [C]1=NNCC1", "bond_dissociation_enthalpy_ev": 4.225}
{"bond": "C-H", "radicals_formed": "NCC1=NN[CH]C1 + [H]", "bond_dissociation_enthalpy_ev": 3.906}
{"bond": "N-H", "radicals_formed": "NCC1=N[N]CC1 + [H]", "bond_dissociation_enthalpy_ev": 3.743}
{"bond": "C-H", "radicals_formed": "NCC1=NNC[CH]1 + [H]", "bond_dissociation_enthalpy_ev": 3.601}
{"bond": "C-H", "radicals_formed": "N[CH]C1=NNCC1 + [H]", "bond_dissociation_enthalpy_ev": 3.292}
{"bond": "C-N", "radicals_formed": "[NH2] + [CH2]C1=NNCC1", "bond_dissociation_enthalpy_ev": 2.997}

Nc1ccc(C2=NNCC2)cc1:

{"bond": "C-C", "radicals_formed": "Nc1cc[c]cc1 + [C]1=NNCC1", "bond_dissociation_enthalpy_ev": 5.280}
{"bond": "C-H", "radicals_formed": "Nc1c[c]c(C2=NNCC2)cc1 + [H]", "bond_dissociation_enthalpy_ev": 4.941}
{"bond": "C-H", "radicals_formed": "Nc1[c]cc(C2=NNCC2)cc1 + [H]", "bond_dissociation_enthalpy_ev": 4.900}
{"bond": "C-N", "radicals_formed": "[NH2] + [c]1ccc(C2=NNCC2)cc1", "bond_dissociation_enthalpy_ev": 4.535}
{"bond": "C-H", "radicals_formed": "Nc1ccc(C2=NN[CH]C2)cc1 + [H]", "bond_dissociation_enthalpy_ev": 3.863}
{"bond": "N-H", "radicals_formed": "[NH]c1ccc(C2=NNCC2)cc1 + [H]", "bond_dissociation_enthalpy_ev": 3.831}
{"bond": "C-H", "radicals_formed": "Nc1ccc(C2=NNC[CH]2)cc1 + [H]", "bond_dissociation_enthalpy_ev": 3.593}
{"bond": "N-H", "radicals_formed": "Nc1ccc(C2=N[N]CC2)cc1 + [H]", "bond_dissociation_enthalpy_ev": 3.541}